## Calculated bond dissociation enthalpy by substituent (isolated molecules, 298.15 K, from a machine-learned potential, ±2 kJ/mol)

| substituent | molecule | product | bond dissociation enthalpy (kJ/mol) |
| --- | --- | --- | --- |
| aminomethyl | NCCCCCCc1ccccc1 | [CH2]CCCCN + [CH2]c1ccccc1 | 323 |
| chloro | ClCCCCCc1ccccc1 | [CH2]CCCCl + [CH2]c1ccccc1 | 323 |
| isopropyl | CC(C)CCCCCc1ccccc1 | [CH2]CCCC(C)C + [CH2]c1ccccc1 | 323 |
| tert-butyl | CC(C)(C)CCCCCc1ccccc1 | [CH2]CCCC(C)(C)C + [CH2]c1ccccc1 | 323 |
| dimethylamino | CN(C)CCCCCc1ccccc1 | [CH2]CCCN(C)C + [CH2]c1ccccc1 | 323 |
| vinyl | C=CCCCCCc1ccccc1 | [CH2]CCCC=C + [CH2]c1ccccc1 | 323 |
| mercapto | SCCCCCc1ccccc1 | [CH2]CCCS + [CH2]c1ccccc1 | 323 |
| methoxy | COCCCCCc1ccccc1 | [CH2]CCCOC + [CH2]c1ccccc1 | 324 |
| methylthio | CSCCCCCc1ccccc1 | [CH2]CCCSC + [CH2]c1ccccc1 | 324 |
| phenyl | c1ccc(CCCCCc2ccccc2)cc1 | [CH2]c1ccccc1 + [CH2]CCCc1ccccc1 | 324 |
| ethynyl | C#CCCCCCc1ccccc1 | C#CCCC[CH2] + [CH2]c1ccccc1 | 324 |
| fluoro | FCCCCCc1ccccc1 | [CH2]CCCF + [CH2]c1ccccc1 | 324 |
| trifluoromethyl | FC(F)(F)CCCCCc1ccccc1 | [CH2]CCCC(F)(F)F + [CH2]c1ccccc1 | 324 |
| cyano | N#CCCCCCc1ccccc1 | [CH2]CCCC#N + [CH2]c1ccccc1 | 324 |
| cyclopropyl | c1ccc(CCCCCC2CC2)cc1 | [CH2]c1ccccc1 + [CH2]CCCC1CC1 | 324 |
| formyl | O=CCCCCCc1ccccc1 | [CH2]CCCC=O + [CH2]c1ccccc1 | 325 |
| nitro | O=[N+]([O-])CCCCCc1ccccc1 | [CH2]CCC[N+](=O)[O-] + [CH2]c1ccccc1 | 325 |
| methylsulfonyl | CS(=O)(=O)CCCCCc1ccccc1 | [CH2]CCCS(C)(=O)=O + [CH2]c1ccccc1 | 326 |
| benzyl | c1ccc(CCCCCCc2ccccc2)cc1 | [CH2]c1ccccc1 + [CH2]CCCCc1ccccc1 | 329 |
| acetoxy | CC(=O)OCCCCCc1ccccc1 | [CH2]CCCOC(C)=O + [CH2]c1ccccc1 | 329 |

| substituent | molecule | product | bond dissociation enthalpy (kJ/mol) |
| --- | --- | --- | --- |
| 2-hydroxyethyl | COC(CC=O)CCCO | CO[CH]CCCO + [CH2]C=O | 324 |
| dimethylphosphino | COC(CC=O)CP(C)C | CO[CH]CP(C)C + [CH2]C=O | 324 |
| hydroxymethyl | COC(CC=O)CCO | CO[CH]CCO + [CH2]C=O | 324 |
| H | COC(C)CC=O | C[CH]OC + [CH2]C=O | 328 |
| methoxy | COCC(CC=O)OC | CO[CH]COC + [CH2]C=O | 328 |
| acetoxy | COC(CC=O)COC(C)=O | CO[CH]COC(C)=O + [CH2]C=O | 329 |
| methoxycarbonyl | COC(=O)CC(CC=O)OC | CO[CH]CC(=O)OC + [CH2]C=O | 330 |
| 4-methylphenyl | COC(CC=O)Cc1ccc(C)cc1 | CO[CH]Cc1ccc(C)cc1 + [CH2]C=O | 333 |

| substituent | molecule | product | bond dissociation enthalpy (kJ/mol) |
| --- | --- | --- | --- |
| methyl | CC1CCC=C1CO | CC1CC[C]=C1CO + [H] | 475 |
| 4-fluorophenyl | OCC1=CCCC1c1ccc(F)cc1 | OCC1=[C]CCC1c1ccc(F)cc1 + [H] | 476 |
| fluoro | OCC1=CCCC1F | OCC1=[C]CCC1F + [H] | 476 |
| ethynyl | C#CC1CCC=C1CO | C#CC1CC[C]=C1CO + [H] | 476 |
| H | OCC1=CCCC1 | OCC1=[C]CCC1 + [H] | 477 |
| carboxymethyl | O=C(O)CC1CCC=C1CO | O=C(O)CC1CC[C]=C1CO + [H] | 477 |
| fluoromethyl | OCC1=CCCC1CF | OCC1=[C]CCC1CF + [H] | 478 |